**Conformers of CO[C@](N)(c1ccncc1)[C@H]1[C@@H](N)c2ncnnc2[C@H]1Br (calculated, gas phase, atoms numbered as in the SMILES, hydrogens last, ±0.4 kJ/mol)**

| conformer | shape | ΔE (kJ/mol) |
| --- | --- | --- |
| 1 | C1-O2-C3-N4 57°; O2-C3-N4-H25 54°; O2-C3-C5-C6 -42°; O2-C3-C11-C12 178°; C11-C12-N13-H33 66°; hydrogen bond N4-H···N13 2.23 Å | 0.0 |
| 2 | C1-O2-C3-N4 55°; O2-C3-N4-H25 55°; O2-C3-C5-C6 -37°; O2-C3-C11-C12 178°; C11-C12-N13-H33 -178°; hydrogen bond N4-H···N13 2.24 Å | 0.1 |
| 3 | C1-O2-C3-N4 52°; O2-C3-N4-H25 -72°; O2-C3-C5-C6 -26°; O2-C3-C11-C12 -76°; C11-C12-N13-H33 166° | 1.2 |